Bond strengths, calculated (isolated molecules, 298.15 K, ±0.4 kcal/mol):

**C=COCCCl**

{"bond": "C-O", "radicals_formed": "C=C[O] + [CH2]CCl", "bond_dissociation_enthalpy_kcal_per_mol": 64.8}
{"bond": "C-Cl", "radicals_formed": "[CH2]COC=C + [Cl]", "bond_dissociation_enthalpy_kcal_per_mol": 84.5}
{"bond": "C-C", "radicals_formed": "[CH2]OC=C + [CH2]Cl", "bond_dissociation_enthalpy_kcal_per_mol": 86.9}
{"bond": "C-H", "radicals_formed": "C=CO[CH]CCl + [H]", "bond_dissociation_enthalpy_kcal_per_mol": 95.3}
{"bond": "C-H", "radicals_formed": "C=COC[CH]Cl + [H]", "bond_dissociation_enthalpy_kcal_per_mol": 98.8}
{"bond": "C-O", "radicals_formed": "[CH]=C + [O]CCCl", "bond_dissociation_enthalpy_kcal_per_mol": 100.8}
{"bond": "C-H", "radicals_formed": "C=[C]OCCCl + [H]", "bond_dissociation_enthalpy_kcal_per_mol": 110.0}
{"bond": "C-H", "radicals_formed": "[CH]=COCCCl + [H]", "bond_dissociation_enthalpy_kcal_per_mol": 113.3}

**C=COCCO**

{"bond": "C-O", "radicals_formed": "C=C[O] + [CH2]CO", "bond_dissociation_enthalpy_kcal_per_mol": 67.4}
{"bond": "C-C", "radicals_formed": "[CH2]OC=C + [CH2]O", "bond_dissociation_enthalpy_kcal_per_mol": 86.8}
{"bond": "C-H", "radicals_formed": "C=COC[CH]O + [H]", "bond_dissociation_enthalpy_kcal_per_mol": 95.7}
{"bond": "C-O", "radicals_formed": "[CH2]COC=C + [OH]", "bond_dissociation_enthalpy_kcal_per_mol": 95.9}
{"bond": "C-H", "radicals_formed": "C=CO[CH]CO + [H]", "bond_dissociation_enthalpy_kcal_per_mol": 98.0}
{"bond": "C-O", "radicals_formed": "[CH]=C + [O]CCO", "bond_dissociation_enthalpy_kcal_per_mol": 101.3}
{"bond": "O-H", "radicals_formed": "C=COCC[O] + [H]", "bond_dissociation_enthalpy_kcal_per_mol": 106.9}
{"bond": "C-H", "radicals_formed": "C=[C]OCCO + [H]", "bond_dissociation_enthalpy_kcal_per_mol": 110.0}
{"bond": "C-H", "radicals_formed": "[CH]=COCCO + [H]", "bond_dissociation_enthalpy_kcal_per_mol": 113.0}

**C=COCN**

{"bond": "C-O", "radicals_formed": "C=C[O] + [CH2]N", "bond_dissociation_enthalpy_kcal_per_mol": 64.0}
{"bond": "C-N", "radicals_formed": "[CH2]OC=C + [NH2]", "bond_dissociation_enthalpy_kcal_per_mol": 89.9}
{"bond": "C-H", "radicals_formed": "C=CO[CH]N + [H]", "bond_dissociation_enthalpy_kcal_per_mol": 97.0}
{"bond": "C-O", "radicals_formed": "[CH]=C + NC[O]", "bond_dissociation_enthalpy_kcal_per_mol": 100.5}
{"bond": "N-H", "radicals_formed": "C=COC[NH] + [H]", "bond_dissociation_enthalpy_kcal_per_mol": 102.8}
{"bond": "C-H", "radicals_formed": "C=[C]OCN + [H]", "bond_dissociation_enthalpy_kcal_per_mol": 108.0}
{"bond": "C-H", "radicals_formed": "[CH]=COCN + [H]", "bond_dissociation_enthalpy_kcal_per_mol": 114.0}